Distorted molecules, calculated positions (Å) and forces (meV/Å, ±9). Atoms in the order of the SMILES, hydrogens last

**Cc1ccc(C(=O)CCC(=O)P(C)C)cc1**

Energy above the relaxed shape: 2562 meV

33
positions, forces
C 0.455 -1.013 5.631 -1863 -4545 -1831
C 0.256 -0.758 4.125 2681 3665 1582
C 1.045 0.410 3.617 -390 -2483 1604
C 0.947 0.768 2.335 -1473 -301 -2280
C -0.034 0.127 1.476 937 240 732
C -0.198 0.525 0.060 -5065 -5780 1278
O -1.045 -0.084 -0.629 550 525 673
C 0.549 1.460 -0.522 5957 9195 -752
C 0.347 1.837 -1.964 -2345 -3153 -352
C 0.720 0.599 -2.823 -721 1043 -701
O 1.590 -0.137 -2.461 989 -820 537
P -0.061 0.322 -4.515 -521 863 1128
C 0.311 -1.426 -4.634 -2710 -1704 -528
C -1.849 0.279 -3.939 352 2537 -630
C -0.793 -0.919 1.962 -268 -449 1583
C -0.653 -1.350 3.333 -416 198 -1632
H 0.392 -2.273 5.704 228 3337 249
H 1.432 -0.727 5.957 177 455 491
H -0.448 -0.642 6.143 882 67 284
H 1.820 0.888 4.217 -423 -288 211
H 1.578 1.532 1.918 61 241 -19
H 1.657 1.269 -0.408 -1054 -12 246
H 0.433 2.580 0.121 269 -3097 -1402
H -0.711 2.035 -2.135 -63 79 -49
H 0.869 2.635 -2.363 1416 1735 -189
H -0.270 -1.810 -5.541 951 502 889
H -0.134 -2.020 -3.790 742 630 -495
H 1.341 -1.627 -4.763 988 -193 -55
H -2.364 -0.176 -4.781 -452 147 128
H -2.037 -0.222 -3.012 115 -486 436
H -2.171 1.400 -3.795 369 -2161 -520
H -1.550 -1.426 1.377 242 289 -299
H -1.276 -2.112 3.773 -143 -276 -320

**C#CC/C=C/C(=C)S(C)(=O)=O**

Energy above the relaxed shape: 536 meV

21
positions, forces
C 1.536 0.965 -3.640 42 -32 -14
C 1.143 1.501 -2.635 -1032 873 549
C 0.554 2.204 -1.438 7645 -4643 1642
C 0.374 1.189 -0.279 -706 927 -482
C 0.580 -0.130 -0.333 100 157 -196
C 0.336 -1.107 0.729 115 9 51
C 0.796 -2.363 0.683 5 34 -19
S -0.634 -0.679 2.155 -14 37 11
C -2.253 -0.464 1.480 -3 -6 16
O -0.673 -1.811 3.032 -1 -1 -11
O -0.191 0.593 2.650 0 -21 8
H 1.883 0.506 -4.532 52 -21 46
H -0.243 2.706 -1.638 -4953 3084 -1253
H 1.398 2.871 -1.076 -1198 -264 -398
H 0.007 1.649 0.629 9 -93 83
H 0.986 -0.555 -1.245 -56 -25 -37
H 1.401 -2.687 -0.153 -2 2 0
H 0.589 -3.058 1.481 -18 -15 11
H -2.878 -0.148 2.313 5 -3 -11
H -2.596 -1.415 1.081 1 -3 0
H -2.224 0.301 0.710 6 3 4

**C=C(C)CO[SiH3]**

Energy above the relaxed shape: 1513 meV

16
positions, forces
C 1.397 1.243 -0.565 -1344 -1842 3324
C 0.649 0.609 0.448 -2773 2715 -3857
C 0.985 -0.128 1.641 5754 -3381 -4049
C -0.933 0.672 0.279 1978 4631 -2314
O -1.518 -0.499 0.055 -1315 -1863 1124
Si -1.260 -1.413 -1.211 -2078 -540 -2475
H 2.445 1.222 -0.371 808 160 -393
H 1.007 1.771 -1.433 -164 -329 448
H 2.122 -0.175 1.693 -1065 306 325
H 0.799 -1.208 1.508 -610 408 107
H 0.650 0.190 2.498 -2171 1881 4399
H -1.437 1.177 1.075 64 77 1143
H -1.172 1.447 -0.608 668 -1588 1331
H -2.192 -2.584 -1.139 -62 582 -31
H -1.464 -0.576 -2.500 139 -602 917
H -0.041 -2.058 -1.269 2172 -614 2

**Cc1ccc(/C=C\[C@@H]2C[C@@H]2N)cc1**

Energy above the relaxed shape: 2881 meV

28
positions, forces
C -2.759 -0.692 3.694 -3549 -96 -5266
C -2.202 -0.166 2.395 487 828 -298
C -2.503 1.155 1.844 5028 -6176 -3137
C -1.909 1.467 0.628 -1085 1588 1516
C -0.978 0.661 -0.025 -72 1346 -2635
C -0.479 1.193 -1.332 4934 -3299 1447
C 0.818 0.889 -1.832 -4118 2936 -22
C 1.907 0.315 -1.111 1243 -1320 -1643
C 3.321 0.440 -1.674 264 1790 -552
C 2.649 -0.856 -1.927 1661 327 8192
N 2.218 -1.145 -3.122 -2490 -4164 -6401
C -0.691 -0.589 0.400 -1938 -236 4272
C -1.318 -0.949 1.725 2991 -2427 -3332
H -2.219 -1.439 4.071 2176 -2832 1451
H -2.814 0.098 4.288 -642 3068 3149
H -3.800 -1.090 3.412 1257 571 908
H -3.157 1.634 2.342 -4443 4101 2996
H -2.125 2.462 0.216 119 -497 -20
H -1.063 1.790 -1.907 -1847 1580 -1522
H 0.957 1.391 -2.812 444 -728 639
H 1.786 0.151 -0.061 79 -63 286
H 4.083 0.541 -0.891 -175 -328 -614
H 3.474 1.134 -2.573 -355 -1099 1446
H 2.963 -1.652 -1.121 -451 1039 -1723
H 2.990 -1.616 -3.673 -1402 762 588
H 1.341 -1.831 -3.192 2545 2049 464
H -0.033 -1.247 -0.105 383 -541 -309
H -0.964 -2.005 2.031 -1047 1818 118

**C=C[C@@H](OC/C=C\[C@@H]1CO1)OC(F)(F)F**

Energy above the relaxed shape: 1943 meV

26
positions, forces
C -2.136 -2.956 0.814 780 -11 -1699
C -1.383 -2.877 -0.344 -3922 -3342 1424
C -0.441 -1.851 -0.667 1653 1202 2367
O -0.211 -1.034 0.487 -515 -728 -990
C 0.519 0.134 0.182 -1372 1587 2746
C 0.510 0.969 1.542 3122 -10255 -916
C 0.369 2.183 1.685 -1362 8153 -1885
C 0.020 3.208 0.562 445 -1053 2546
C 0.449 4.593 0.645 2358 -235 4056
O -0.868 4.264 0.978 -337 36 -209
O 0.795 -2.496 -0.949 1780 349 -1817
C 1.213 -2.343 -2.292 -641 -1037 3769
F 1.279 -1.096 -2.627 1072 1623 -502
F 2.384 -2.965 -2.433 -1047 552 -232
F 0.256 -2.846 -3.002 -596 -1459 -2088
H -2.055 -2.169 1.570 -41 -484 -244
H -2.855 -3.800 0.957 829 948 -135
H -1.588 -3.717 -1.112 721 1636 1149
H -0.757 -1.202 -1.438 -207 500 -1257
H 1.506 -0.112 -0.137 788 20 -178
H -0.004 0.762 -0.525 -93 -131 -720
H 0.940 0.279 2.406 -1262 1595 -1609
H 0.548 2.659 2.595 53 668 1481
H -0.189 2.817 -0.391 -328 -408 -1076
H 1.176 4.969 1.510 -1788 -1118 -1463
H 0.678 5.127 -0.191 -95 1388 -2515

**O=C[C@@H](/C=C\c1ccncc1)C1CC1**

Energy above the relaxed shape: 6575 meV

27
positions, forces
O -1.874 1.235 2.148 1167 -4186 15735
C -1.747 1.383 1.078 570 4063 -13440
C -0.664 1.207 0.019 -6551 1115 -4657
C -1.291 0.103 -1.033 908 4231 1904
C -0.960 -1.157 -1.033 2273 1385 3310
C -0.036 -1.872 -0.120 -4307 2684 2390
C -0.162 -1.727 1.274 5471 -2950 -797
C 0.931 -2.581 2.046 -3414 126 -4965
N 1.587 -3.628 1.567 501 1734 -3335
C 1.581 -3.729 0.005 -5486 5674 7517
C 0.602 -2.911 -0.634 6079 -4754 1901
C -0.223 2.455 -0.752 -6435 -381 -375
C 0.706 3.321 -0.112 2010 1830 5172
C 1.137 2.582 -1.269 115 136 -3579
H -2.609 1.905 0.790 -1792 1255 -3249
H 0.082 0.749 0.339 6863 -3715 3329
H -1.894 0.579 -1.795 -300 -382 -45
H -1.403 -1.661 -1.734 -2053 -3358 -3969
H -0.707 -0.978 1.755 -739 887 718
H 0.916 -2.369 3.027 370 201 3551
H 2.079 -4.554 -0.162 2276 -3812 -2145
H 0.703 -3.275 -1.552 -982 -31 -4722
H -1.215 2.998 -1.288 2980 -1452 1177
H 1.133 3.058 0.961 -938 230 -2352
H 0.496 4.379 -0.127 359 127 -452
H 1.679 1.673 -1.291 865 -459 585
H 1.190 3.100 -2.245 189 -200 794